**Computed electron affinities of radicals (gas phase, 298.15 K, machine-learned potential, ±0.6 kcal/mol)**

radical: anion | electron affinity (kcal/mol)
N#Cc1cccc([N]C(=O)CC(=O)O)c1: N#Cc1cccc([N-]C(=O)CC(=O)O)c1 | 82.4
N#Cc1cccc(NC(=O)[CH]C(=O)O)c1: N#Cc1cccc(NC(=O)[CH-]C(=O)O)c1 | 79.4
N#Cc1cccc(NC(=O)CC([O])=O)c1: N#Cc1cccc(NC(=O)CC(=O)[O-])c1 | 107.1